Conformers (calculated, isolated molecules, atoms numbered as in the SMILES, hydrogens last, machine-learned potential, ±0.4 kJ/mol)

NC(=O)C[C@H](F)C1CC1:

| conformer | shape | energy above the lowest (kJ/mol) |
| --- | --- | --- |
| 1 | H10-N1-C2-O3 -8°; N1-C2-C4-C5 -61°; C2-C4-C5-F6 71°; C4-C5-C7-C8 -90° | 0.0 |
| 2 | H10-N1-C2-O3 176°; N1-C2-C4-C5 49°; C2-C4-C5-F6 -69°; C4-C5-C7-C8 -160° | 0.0 |
| 3 | H10-N1-C2-O3 3°; N1-C2-C4-C5 -132°; C2-C4-C5-F6 -169°; C4-C5-C7-C8 -159° | 2.0 |
| 4 | H10-N1-C2-O3 -164°; N1-C2-C4-C5 -71°; C2-C4-C5-F6 68°; C4-C5-C7-C8 160° | 4.1 |
| 5 | H10-N1-C2-O3 177°; N1-C2-C4-C5 -160°; C2-C4-C5-F6 -172°; C4-C5-C7-C8 150° | 4.9 |

NC(=O)C[C@H](F)C1CCC1:

| conformer | shape | energy above the lowest (kJ/mol) |
| --- | --- | --- |
| 1 | H11-N1-C2-O3 -9°; N1-C2-C4-C5 -65°; C2-C4-C5-F6 70°; C4-C5-C7-C8 -67° | 0.0 |
| 2 | H11-N1-C2-O3 4°; N1-C2-C4-C5 49°; C2-C4-C5-F6 -69°; C4-C5-C7-C8 170° | 0.9 |
| 3 | H11-N1-C2-O3 168°; N1-C2-C4-C5 58°; C2-C4-C5-F6 -70°; C4-C5-C7-C8 -173° | 1.2 |
| 4 | H11-N1-C2-O3 174°; N1-C2-C4-C5 -153°; C2-C4-C5-F6 -172°; C4-C5-C7-C8 169° | 3.3 |
| 5 | H11-N1-C2-O3 -8°; N1-C2-C4-C5 -64°; C2-C4-C5-F6 70°; C4-C5-C7-C8 -76° | 3.5 |

NC(=O)C[C@H](F)OC(F)(F)F:

| conformer | shape | energy above the lowest (kJ/mol) |
| --- | --- | --- |
| 1 | H12-N1-C2-O3 -172°; N1-C2-C4-C5 -136°; C2-C4-C5-F6 -170°; C4-C5-O7-C8 -156°; C5-O7-C8-F9 63° | 0.0 |
| 2 | H12-N1-C2-O3 5°; N1-C2-C4-C5 134°; C2-C4-C5-F6 -68°; C4-C5-O7-C8 -154°; C5-O7-C8-F9 -176° | 0.9 |
| 3 | H12-N1-C2-O3 -8°; N1-C2-C4-C5 -49°; C2-C4-C5-F6 69°; C4-C5-O7-C8 -153°; C5-O7-C8-F9 -57° | 4.9 |

NC(=O)C[C@H](F)c1ccc(Cl)cc1:

| conformer | shape | energy above the lowest (kJ/mol) |
| --- | --- | --- |
| 1 | H14-N1-C2-O3 -3°; N1-C2-C4-C5 -137°; C2-C4-C5-F6 -171°; C4-C5-C7-C8 -91° | 0.0 |
| 2 | H14-N1-C2-O3 8°; N1-C2-C4-C5 125°; C2-C4-C5-F6 -67°; C4-C5-C7-C8 -79° | 2.9 |
| 3 | H14-N1-C2-O3 10°; N1-C2-C4-C5 72°; C2-C4-C5-F6 -69°; C4-C5-C7-C8 -79° | 3.4 |
| 4 | H14-N1-C2-O3 -170°; N1-C2-C4-C5 -58°; C2-C4-C5-F6 72°; C4-C5-C7-C8 -61° | 5.0 |